Calculated tautomers (gas phase, 298.15 K, ±0.6 kcal/mol)

tautomer A	tautomer B	ΔH (A to B) (kcal/mol)	ΔG (A to B) (kcal/mol)
CC(=O)CN(C)C(=O)CO	CC(O)=CN(C)C(=O)CO	7.0	7.9
CC(=O)CN(C)C(=O)CO	C=C(O)CN(C)C(=O)CO	9.5	10.3
CC(=O)CN(C)C(=O)CO	CC(O)=CN(C)C(O)=CO	35.7	36.7
CC(=O)CN(C)C(=O)CO	C=C(O)CN(C)C(O)=CO	37.6	38.4
CS(=O)(=O)CC(=O)Nc1cccc(C(N)=O)c1	CS(=O)(=O)C=C(O)Nc1cccc(C(=N)O)c1	26.9	27.6
CS(=O)(=O)CC(=O)Nc1cccc(C(N)=O)c1	CS(=O)(=O)C=C(O)Nc1cccc(C(N)=O)c1	14.8	15.3
CS(=O)(=O)CC(=O)Nc1cccc(C(N)=O)c1	CS(=O)(=O)CC(=O)Nc1cccc(C(=N)O)c1	11.8	12.1
CS(=O)(=O)CC(=O)Nc1cccc(C(N)=O)c1	CS(=O)(=O)CC(O)=Nc1cccc(C(=N)O)c1	25.1	25.7